Reaction enthalpies from bond strengths, computed (isolated molecules, 298.15 K, bond dissociation enthalpies in kJ/mol, from a machine-learned potential, ±2 kJ/mol)

CCc1cccnc1F + ClCl -> Fc1ncccc1CCCl + Cl: ΔH -119.6 kJ/mol
  broken: C-H in CCc1cccnc1F 428.3, Cl-Cl in ClCl 242.0
  formed: C-Cl in Fc1ncccc1CCCl 358.8, H-Cl in Cl 431.1

CC(=O)OOCF + ClCl -> O=C(CCl)OOCF + Cl: ΔH -90.7 kJ/mol
  broken: C-H in CC(=O)OOCF 413.9, Cl-Cl in ClCl 242.0
  formed: C-Cl in O=C(CCl)OOCF 315.5, H-Cl in Cl 431.1

FC(F)c1ccncc1 + ClCl -> Clc1ccncc1 + FC(F)Cl: ΔH -84.2 kJ/mol
  broken: C-C in FC(F)c1ccncc1 436.3, Cl-Cl in ClCl 242.0
  formed: C-Cl in Clc1ccncc1 401.6, C-Cl in FC(F)Cl 360.9